**Computed bonds broken and formed (gas phase, 298.15 K, bond dissociation enthalpies in kcal/mol, machine-learned potential, ±0.4 kcal/mol)**

CC([SiH3])CO + CCl -> CCC([SiH3])CO + Cl
Broken: C-H in CC([SiH3])CO 98.4, C-Cl in CCl 83.6
Formed: C-C in CCC([SiH3])CO 85.6, H-Cl in Cl 103.0
ΔH = 182.0 - 188.6 = -6.6 kcal/mol

FCC1CCC1 + ClCl -> FCCl + ClC1CCC1
Broken: C-C in FCC1CCC1 92.9, Cl-Cl in ClCl 57.8
Formed: C-Cl in FCCl 84.9, C-Cl in ClC1CCC1 87.2
ΔH = 150.7 - 172.1 = -21.4 kcal/mol